Calculated enthalpies of isomers of C7H10N4O2 (gas phase, 298.15 K, machine-learned potential, ±2 kJ/mol):

isomer: relative enthalpy (kJ/mol)
- Cc1cnnn1[C@H](C1CC1)[N+](=O)[O-]: 570.6
- Cc1nc(C(=O)O)nnc1N(C)C: 216.9
- CC(=O)Nc1c[nH]c(NC(C)=O)n1: 0.0